Tautomers, calculated (gas phase, 298.15 K, from a machine-learned potential, ±1.5 kJ/mol)

| tautomer A | tautomer B | ΔH (A to B) (kJ/mol) | ΔG (A to B) (kJ/mol) |
| --- | --- | --- | --- |
| C=C(O)OCOCF | CC(=O)OCOCF | -105.8 | -108.7 |